# Computed conformers (gas phase, atoms numbered as in the SMILES, hydrogens last, from a machine-learned potential, ±0.1 kcal/mol)

## N=C(N)CC(F)(F)F

conformer: shape | relative energy (kcal/mol)
1: N1-C2-N3-H10 14°; N1-C2-C4-C5 -112°; C2-C4-C5-F6 56° | 0.00
2: N1-C2-N3-H10 158°; N1-C2-C4-C5 -120°; C2-C4-C5-F6 -67° | 0.28
3: N1-C2-N3-H10 155°; N1-C2-C4-C5 77°; C2-C4-C5-F6 176° | 1.34

## N=C(N)CC(F)F

1: N1-C2-N3-H9 153°; N1-C2-C4-C5 -103°; C2-C4-C5-F6 176° | 0.00
2: N1-C2-N3-H9 156°; N1-C2-C4-C5 -100°; C2-C4-C5-F6 -66° | 0.11
3: N1-C2-N3-H9 -15°; N1-C2-C4-C5 117°; C2-C4-C5-F6 -52° | 0.81
4: N1-C2-N3-H9 -158°; N1-C2-C4-C5 122°; C2-C4-C5-F6 -50° | 1.07

## N=C(N)C[C@H]1CO1

1: N1-C2-N3-H9 156°; N1-C2-C4-C5 -116°; C2-C4-C5-C6 -143°; hydrogen bond N3-H···O7 2.22 Å | 0.00
2: N1-C2-N3-H9 18°; N1-C2-C4-C5 -117°; C2-C4-C5-C6 -141°; hydrogen bond N3-H···O7 2.19 Å | 0.22
3: N1-C2-N3-H9 -154°; N1-C2-C4-C5 118°; C2-C4-C5-C6 -21°; hydrogen bond N3-H···O7 2.12 Å | 0.57
4: N1-C2-N3-H9 -13°; N1-C2-C4-C5 -134°; C2-C4-C5-C6 -144°; hydrogen bond N3-H···O7 2.18 Å | 0.79

## N=C(N)CC=O

1: N1-C2-N3-H8 147°; N1-C2-C4-C5 -136°; C2-C4-C5-O6 -19°; hydrogen bond N3-H···O6 2.10 Å | 0.00
2: N1-C2-N3-H8 -149°; N1-C2-C4-C5 137°; C2-C4-C5-O6 17°; hydrogen bond N3-H···O6 2.08 Å | 0.00
3: N1-C2-N3-H8 -161°; N1-C2-C4-C5 -125°; C2-C4-C5-O6 -107° | 0.76
4: N1-C2-N3-H8 -17°; N1-C2-C4-C5 -122°; C2-C4-C5-O6 -103° | 1.24
5: N1-C2-N3-H8 12°; N1-C2-C4-C5 95°; C2-C4-C5-O6 -129° | 1.42